Electron affinities of radicals, calculated (gas phase, 298.15 K, from a machine-learned potential, ±0.019 eV):

| radical | anion | electron affinity (eV) |
| --- | --- | --- |
| CSCN=CC[O] | CSCN=CC[O-] | 2.243 |